Reaction enthalpies from bond strengths, computed (gas phase, 298.15 K, bond dissociation enthalpies in kJ/mol, from a machine-learned potential, ±2 kJ/mol)

O=CCC(=O)OO[N+](=O)[O-] + N → NC(=O)CC(=O)OO[N+](=O)[O-] + [H][H]; broken C-H in O=CCC(=O)OO[N+](=O)[O-] 378.7, N-H in N 448.6; formed C-N in NC(=O)CC(=O)OO[N+](=O)[O-] 428.0, H-H in [H][H] 435.4; ΔH 827.3 - 863.4 = -36.1 kJ/mol